# Isomers of C8H16ClNS (calculated, gas phase, 298.15 K, ±2 kJ/mol)

isomer,enthalpy above the lowest of these (kJ/mol)
CN(C)C[C@@H]1CC[C@H](Cl)CS1,0.0
CS[C@@]1(N(C)C)CC[C@H](Cl)C1,18.2